Computed enthalpies of isomers (gas phase, 298.15 K)

C15H19NO3S (±0.3 kcal/mol):

isomer	enthalpy above the lowest of these (kcal/mol)
C=C(C)[C@]1(NC(C)=O)Sc2ccccc2[C@@H](O)[C@H]1OC	0.0
C=C(C)[C@]1(NC(C)=O)Sc2ccccc2[C@H](O)[C@H]1OC	1.1
C=C(C)[C@]1(NC(C)=O)Sc2ccccc2[C@H](O)[C@@H]1OC	2.3
C=C(C)[C@]1(NC(C)=O)Sc2ccccc2[C@@H](O)[C@@H]1OC	3.2

C5H7NO3S2 (±0.5 kcal/mol):

isomer	enthalpy above the lowest of these (kcal/mol)
Cc1nc(S)c(S(C)(=O)=O)o1	0.0
COc1nc(S(C)(=O)=O)cs1	2.7
CSc1nc(S(C)(=O)=O)co1	5.9
CSc1cc(S(C)(=O)=O)no1	32.5

C7H13O6P (±0.6 kcal/mol):

isomer	enthalpy above the lowest of these (kcal/mol)
O=C(O)[C@H]1CCC[C@H](OP(=O)(O)O)C1	0.0
COC(=O)C/C=C\OP(=O)(OC)OC	56.8
C=CCOC(=O)COP(=O)(OC)OC	60.3

C10H8O2 (±0.5 kcal/mol):

isomer	enthalpy above the lowest of these (kcal/mol)
CC(=O)c1ccc2ccoc2c1	0.0
Oc1ccc(-c2ccccc2)o1	7.6
C=CC(=O)C(=O)c1ccccc1	17.4
C#Cc1cccc(CC(=O)O)c1	19.2
C#CCc1cccc(C(=O)O)c1	20.0
c1ccc(Oc2ccco2)cc1 (2-phenoxyfuran)	22.1
C#Cc1cccc(OC(C)=O)c1	28.2
C#Cc1ccccc1C(=O)OC	31.5
C#CCC(=O)Oc1ccccc1	34.9
C#Cc1ccc(OC)c(C=O)c1	49.1
O=C[C@H]1C=C1Oc1ccccc1	69.9
C#C[C@H](C=O)/C=C/c1ccco1	70.4

C9H18O (±0.2 kcal/mol):

isomer	enthalpy above the lowest of these (kcal/mol)
CC[C@H]1COCCC[C@@H]1C	0.0
CC[C@H]1COCCC[C@H]1C	0.8

C15H20N6OS2 (±1 kcal/mol):

isomer	enthalpy above the lowest of these (kcal/mol)
CCOc1nnnc2csc(/C=C/[C@]34C[C@H](N)N[C@H]3CSCN4)c12	0.0
C=C[C@H]1CCc2cc(Oc3nnns3)ccc2CS[C@H]1NNCN	21.7

C7H14F3O2P (±0.6 kcal/mol):

isomer	enthalpy above the lowest of these (kcal/mol)
COC(CP(C)C)(OC)C(F)(F)F	0.0
COC(CC(F)(F)F)(OC)P(C)C	3.6

C15H25N3O2S4 (±0.3 kcal/mol):

isomer	enthalpy above the lowest of these (kcal/mol)
CSCc1nc(S(=O)(=O)N[C@H]2CCCCC[C@@H]3SCCC[C@@H]23)ns1	0.0
CSCc1nc(S(=O)(=O)N[C@H]2CCCCC[C@H]3SCCC[C@H]32)ns1	0.9
CSCc1nc(S(=O)(=O)N[C@H]2CCCCC[C@@H]3SCCC[C@H]23)ns1	1.7
CSCc1nc(S(=O)(=O)N[C@H]2CCCCC[C@H]3SCCC[C@@H]32)ns1	4.8